## Conformers (computed, gas phase, atoms numbered as in the SMILES, hydrogens last, ±0.1 kcal/mol)

### C#CCC(=N)Cc1ccc([N+](=O)[O-])cc1

conformer	shape	energy above the lowest (kcal/mol)
1	C2-C3-C4-N5 -2°; C3-C4-C6-C7 -72°; C4-C6-C7-C8 -63°; C9-C10-N11-O12 179°	0.00
2	C2-C3-C4-N5 -130°; C3-C4-C6-C7 63°; C4-C6-C7-C8 -106°; C9-C10-N11-O12 0°	1.06
3	C2-C3-C4-N5 -124°; C3-C4-C6-C7 -178°; C4-C6-C7-C8 -89°; C9-C10-N11-O12 180°	1.17
4	C2-C3-C4-N5 -128°; C3-C4-C6-C7 58°; C4-C6-C7-C8 -107°; C9-C10-N11-O12 -1°	1.28

### C#CCC(=N)S

conformer	shape	energy above the lowest (kcal/mol)
1	C2-C3-C4-N5 0°; C3-C4-S6-H11 179°	0.00
2	C2-C3-C4-N5 -131°; C3-C4-S6-H11 -14°	2.59

### C#CCC(=N)[SiH3]

conformer	shape	energy above the lowest (kcal/mol)
1	C2-C3-C4-N5 139°	0.00
2	C2-C3-C4-N5 -132°	1.30